Conformers of C[Si](C)(C)[C@@H]1CC[C@@H]2[C@@H]1CSC[C@@H]2NO (computed, isolated molecules, atoms numbered as in the SMILES, hydrogens last, ±0.004 eV):

conformer,shape,ΔE (eV)
1,C1-Si2-C5-C6 -56°; C12-C13-N14-O15 61°; C13-N14-O15-H38 126°; C7 on C8 equatorial; C5 on C9 equatorial; N14 on C13 axial,0.000
2,C1-Si2-C5-C6 63°; C12-C13-N14-O15 139°; C13-N14-O15-H38 128°; C7 on C8 equatorial; C5 on C9 equatorial; N14 on C13 axial,0.129
3,C1-Si2-C5-C6 63°; C12-C13-N14-O15 -87°; C13-N14-O15-H38 92°; C7 on C8 equatorial; C5 on C9 equatorial; N14 on C13 axial,0.178
4,C1-Si2-C5-C6 58°; C12-C13-N14-O15 66°; C13-N14-O15-H38 -127°,0.272